Distorted molecules, calculated positions (Å) and forces (eV/Å, ±0.009). Atoms in the order of the SMILES, hydrogens last

O=P(O)(O)O/C=C/c1ccco1

Energy above the relaxed shape: 1.734 eV

atom	x (Å)	y (Å)	z (Å)	Fx (eV/Å)	Fy (eV/Å)	Fz (eV/Å)
O1	-3.455	-0.498	-0.995	0.031	0.000	-0.030
P2	-2.460	-0.511	-2.056	-0.062	0.011	0.012
O3	-2.694	-1.529	-3.232	-0.013	-0.026	0.022
O4	-2.256	0.849	-2.823	-0.005	0.004	0.005
O5	-0.986	-0.877	-1.616	0.066	0.006	0.039
C6	-0.485	-0.377	-0.426	0.036	0.014	0.042
C7	0.834	-0.327	-0.248	0.260	-0.029	-0.074
C8	1.457	0.137	0.967	-6.530	-0.286	-1.105
C9	2.596	0.300	1.449	13.130	-3.265	-7.476
C10	2.775	0.774	2.657	-1.035	1.895	4.732
C11	1.477	0.941	3.002	-1.095	0.401	0.927
O12	0.656	0.559	1.986	-1.759	0.487	1.137
H13	-3.090	-2.348	-2.921	0.009	0.030	-0.013
H14	-3.036	1.406	-2.763	0.009	-0.012	0.001
H15	-1.223	-0.085	0.308	0.010	0.001	0.002
H16	1.491	-0.650	-1.042	0.004	-0.009	-0.019
H17	3.611	-0.014	0.716	-2.970	0.908	2.123
H18	3.631	0.997	3.270	0.043	-0.130	-0.321
H19	0.988	1.303	3.887	-0.127	0.002	-0.004

O=C(O)[C@H](NCCl)[C@@H]1CO1

Energy above the relaxed shape: 0.949 eV

atom	x (Å)	y (Å)	z (Å)	Fx (eV/Å)	Fy (eV/Å)	Fz (eV/Å)
O1	1.745	-1.635	1.365	-1.239	1.495	-0.626
C2	1.422	-0.998	0.354	2.814	-4.005	2.640
O3	2.135	-1.240	-0.725	-0.784	1.607	-2.274
C4	0.329	-0.091	0.217	-3.584	0.679	-1.313
N5	-0.579	-0.168	1.364	1.715	-1.206	-0.553
C6	-1.291	0.973	1.644	0.152	-0.724	5.200
Cl7	-0.269	2.423	2.123	0.193	0.236	-0.064
C8	-0.540	-0.393	-1.081	1.932	2.639	1.632
C9	-0.187	0.358	-2.262	-2.954	-1.967	-1.597
O10	-1.424	0.674	-1.431	1.818	0.073	-0.886
H11	2.841	-1.829	-0.518	0.681	-0.718	0.600
H12	0.748	0.900	0.065	0.008	0.415	0.079
H13	-0.066	-0.593	2.132	-0.297	0.263	0.119
H14	-1.848	1.286	0.877	-1.980	1.210	-2.858
H15	-1.933	0.802	2.593	0.982	0.261	-1.747
H16	-1.037	-1.294	-1.124	-0.492	-2.129	-0.034
H17	-0.438	-0.132	-3.247	0.132	0.760	1.168
H18	0.578	1.064	-2.342	0.903	1.112	0.518

CO/C(CC(N)=O)=N/Cc1ccc(C)cc1

Energy above the relaxed shape: 8.956 eV

atom	x (Å)	y (Å)	z (Å)	Fx (eV/Å)	Fy (eV/Å)	Fz (eV/Å)
C1	-2.631	-2.404	-1.079	-0.560	-1.328	1.884
O2	-2.419	-1.335	-1.939	0.150	1.054	-1.952
C3	-2.122	-0.100	-1.438	-0.244	-3.975	7.678
C4	-1.777	0.882	-2.407	0.407	0.101	1.108
C5	-0.304	0.796	-2.675	-4.875	-9.529	-3.830
N6	0.047	-0.544	-3.291	5.000	5.598	0.907
O7	0.356	1.699	-2.689	5.827	6.568	0.548
N8	-2.032	-0.145	-0.073	-1.104	0.545	-4.125
C9	-1.597	1.042	0.569	3.520	-0.235	0.053
C10	-0.172	0.722	1.237	4.043	2.020	-3.883
C11	0.166	-0.130	2.397	-21.115	5.202	-9.403
C12	1.208	-0.334	2.819	20.452	-1.472	5.038
C13	2.550	0.241	2.212	-6.652	-3.487	2.709
C14	3.794	-0.277	2.777	-1.307	14.094	0.969
C15	2.166	1.058	1.232	9.700	1.246	-3.666
C16	1.097	1.292	0.499	-8.241	-1.886	3.340
H17	-2.986	-3.270	-1.640	0.991	0.055	-0.737
H18	-1.733	-2.651	-0.407	-1.464	0.508	-1.037
H19	-3.567	-2.273	-0.505	0.830	0.641	0.543
H20	-1.938	1.838	-2.008	-0.380	1.376	0.335
H21	-2.459	0.681	-3.167	-0.474	0.003	-2.160
H22	-0.605	-1.267	-3.269	-0.506	-1.546	0.145
H23	1.190	-0.526	-3.502	-4.519	-0.927	0.700
H24	-1.534	1.884	-0.142	0.491	-0.060	0.601
H25	-2.094	1.387	1.419	-1.974	0.085	1.125
H26	-0.845	-0.433	2.730	0.913	-0.587	0.866
H27	1.372	-0.837	3.686	0.374	-1.806	2.378
H28	4.023	-1.140	2.897	1.929	-10.657	0.913
H29	3.883	0.279	3.848	-0.063	-1.430	-2.043
H30	4.509	0.291	2.199	1.034	-0.363	-0.105
H31	3.200	1.386	0.555	-2.278	-0.283	1.851
H32	1.015	1.928	-0.337	0.097	0.474	-0.748

CC(=O)N/C(CN)=N\O

Energy above the relaxed shape: 2.914 eV

atom	x (Å)	y (Å)	z (Å)	Fx (eV/Å)	Fy (eV/Å)	Fz (eV/Å)
C1	-0.122	1.586	-2.240	0.244	-6.693	-1.127
C2	0.372	0.936	-0.868	0.015	4.623	-2.579
O3	1.393	1.353	-0.345	-0.265	-1.020	-0.042
N4	-0.545	0.140	-0.353	8.216	1.539	5.668
C5	-0.465	-0.404	0.878	-0.229	-3.478	2.413
C6	0.775	-0.296	1.899	-2.220	-5.698	-4.321
N7	1.964	-0.942	1.434	-0.199	-3.272	-0.181
N8	-1.345	-1.306	1.263	-0.110	1.348	-1.367
O9	-2.390	-1.460	0.193	2.508	1.486	0.071
H10	-1.192	1.606	-2.500	0.257	-0.356	0.706
H11	0.374	0.788	-3.060	-1.379	1.891	1.834
H12	0.274	2.449	-2.543	1.922	3.477	-0.241
H13	-1.270	-0.049	-0.775	-9.073	-2.232	-5.756
H14	0.909	0.647	1.840	1.292	6.483	1.444
H15	0.369	-0.862	2.648	-0.707	-0.266	2.773
H16	1.816	-1.970	1.083	0.091	2.634	1.098
H17	2.252	-0.433	0.650	0.934	0.761	-1.350
H18	-2.986	-2.015	0.630	-1.295	-1.229	0.958